## Proton affinities (computed, isolated molecules, 298.15 K, machine-learned potential, ±2 kJ/mol)

### C#CC=CN

| ion formed | atom | proton affinity (kJ/mol) |
| --- | --- | --- |
| C#CC=C[NH3+] | N | 855 |

### C=CCOCC=CCc1ccccc1

| ion formed | atom | proton affinity (kJ/mol) |
| --- | --- | --- |
| C=CC[OH+]CC=CCc1ccccc1 | O | 881 |

### CC1CC([N+](=O)[O-])CCC1N(C)C

| ion formed | atom | proton affinity (kJ/mol) |
| --- | --- | --- |
| CC1CC([N+](=O)[O-])CCC1[NH+](C)C | N | 968 |

### COCC=COCCC(C)=O

| ion formed | atom | proton affinity (kJ/mol) |
| --- | --- | --- |
| C[OH+]CC=COCCC(C)=O | O | 922 |

### C#Cc1ccc(CN)c(C(=O)OC)c1

| ion formed | atom | proton affinity (kJ/mol) |
| --- | --- | --- |
| C#Cc1ccc(C[NH3+])c(C(=O)OC)c1 | N | 971 |

### CC(=O)OCOc1cccc(CN)c1

| ion formed | atom | proton affinity (kJ/mol) |
| --- | --- | --- |
| CC(=O)OCOc1cccc(C[NH3+])c1 | N | 964 |
| CC(=O)OC[OH+]c1cccc(CN)c1 | O | 833 |
| CC(=O)[OH+]COc1cccc(CN)c1 | O | 778 |

### COC(=O)NC(=O)NF

| ion formed | atom | proton affinity (kJ/mol) |
| --- | --- | --- |
| COC(=O)NC(=[OH+])NF | O | 848 |
| COC(=[OH+])NC(=O)NF | O | 846 |

### N=Cc1cccs1

| ion formed | atom | proton affinity (kJ/mol) |
| --- | --- | --- |
| [NH2+]=Cc1cccs1 | N | 940 |

### CCCS(=O)(=O)NCC(F)(F)F

| ion formed | atom | proton affinity (kJ/mol) |
| --- | --- | --- |
| CCCS(=O)(=[OH+])NCC(F)(F)F | O | 804 |

### CS(=O)(=O)C1CC(C(N)=O)CCC1=O

| ion formed | atom | proton affinity (kJ/mol) |
| --- | --- | --- |
| CS(=O)(=O)C1CC(C(N)=[OH+])CCC1=O | O | 888 |
| CS(=O)(=[OH+])C1CC(C(N)=O)CCC1=O | O | 852 |
| CS(=O)(=O)C1CC(C(N)=O)CCC1=[OH+] | O | 840 |

### CC1COC([N+](=O)[O-])C1

| ion formed | atom | proton affinity (kJ/mol) |
| --- | --- | --- |
| CC1C[OH+]C([N+](=O)[O-])C1 | O | 784 |

### CN(C)c1cccc(NCS)c1

| ion formed | atom | proton affinity (kJ/mol) |
| --- | --- | --- |
| C[NH+](C)c1cccc(NCS)c1 | N | 955 |
| CN(C)c1cccc([NH2+]CS)c1 | N | 925 |